A relaxed molecule, computed positions (Å). Atoms in the order of the SMILES, hydrogens last

**CC(=O)Nc1ccnc(C(F)(F)F)n1**

atom,x (Å),y (Å),z (Å)
C1,-2.058,-2.458,1.916
C2,-1.760,-1.058,1.448
O3,-2.466,-0.110,1.711
N4,-0.626,-0.959,0.665
C5,-0.119,0.165,0.039
C6,-0.693,1.437,0.088
C7,-0.025,2.426,-0.609
N8,1.102,2.214,-1.298
C9,1.538,0.965,-1.267
C10,2.846,0.702,-1.998
F11,2.977,-0.578,-2.329
F12,2.935,1.425,-3.108
F13,3.880,1.028,-1.213
N14,1.006,-0.073,-0.641
H15,-2.569,-2.403,2.871
H16,-2.725,-2.930,1.195
H17,-1.162,-3.068,2.009
H18,-0.078,-1.787,0.502
H19,-1.597,1.623,0.639
H20,-0.406,3.439,-0.619